## Conformers (computed, isolated molecules, atoms numbered as in the SMILES, hydrogens last, machine-learned potential, ±0.4 kJ/mol)

### C=CO[C@@H](/C=C/C#N)c1ccco1

conformer	shape	energy above the lowest (kJ/mol)
1	C1-C2-O3-C4 1°; C2-O3-C4-C5 166°; O3-C4-C5-C6 -1°; O3-C4-C9-C10 -51°	0.00
2	C1-C2-O3-C4 3°; C2-O3-C4-C5 165°; O3-C4-C5-C6 -130°; O3-C4-C9-C10 -34°	3.32
3	C1-C2-O3-C4 -8°; C2-O3-C4-C5 84°; O3-C4-C5-C6 3°; O3-C4-C9-C10 -1°	3.77
4	C1-C2-O3-C4 -173°; C2-O3-C4-C5 172°; O3-C4-C5-C6 2°; O3-C4-C9-C10 113°	5.04
5	C1-C2-O3-C4 0°; C2-O3-C4-C5 73°; O3-C4-C5-C6 -146°; O3-C4-C9-C10 -14°	5.34

### C=CO[C@@H](/C=C\C#N)c1ccco1

conformer	shape	energy above the lowest (kJ/mol)
1	C1-C2-O3-C4 2°; C2-O3-C4-C5 77°; O3-C4-C5-C6 -134°; O3-C4-C9-C10 114°	0.00
2	C1-C2-O3-C4 1°; C2-O3-C4-C5 165°; O3-C4-C5-C6 -143°; O3-C4-C9-C10 133°	0.93
3	C1-C2-O3-C4 171°; C2-O3-C4-C5 173°; O3-C4-C5-C6 -133°; O3-C4-C9-C10 118°	5.33
4	C1-C2-O3-C4 -163°; C2-O3-C4-C5 73°; O3-C4-C5-C6 -118°; O3-C4-C9-C10 110°	5.74
5	C1-C2-O3-C4 -164°; C2-O3-C4-C5 73°; O3-C4-C5-C6 -122°; O3-C4-C9-C10 -6°	7.44

### C=CO[C@@H](/C=C/C(=C)C)C(F)F

conformer	shape	energy above the lowest (kJ/mol)
1	C1-C2-O3-C4 -7°; C2-O3-C4-C5 83°; O3-C4-C5-C6 2°; C5-C6-C7-C8 179°; O3-C4-C10-F11 172°	0.00
2	C1-C2-O3-C4 -173°; C2-O3-C4-C5 79°; O3-C4-C5-C6 5°; C5-C6-C7-C8 180°; O3-C4-C10-F11 -176°	0.85
3	C1-C2-O3-C4 173°; C2-O3-C4-C5 150°; O3-C4-C5-C6 0°; C5-C6-C7-C8 -180°; O3-C4-C10-F11 -178°	2.18
4	C1-C2-O3-C4 -2°; C2-O3-C4-C5 79°; O3-C4-C5-C6 -134°; C5-C6-C7-C8 -179°; O3-C4-C10-F11 -60°	2.53
5	C1-C2-O3-C4 -177°; C2-O3-C4-C5 71°; O3-C4-C5-C6 -125°; C5-C6-C7-C8 180°; O3-C4-C10-F11 -61°	7.92

### C=CO[C@@H](/C=C/C(=C)C)Cc1ccccc1

conformer	shape	energy above the lowest (kJ/mol)
1	C1-C2-O3-C4 0°; C2-O3-C4-C5 74°; O3-C4-C5-C6 -138°; C5-C6-C7-C8 180°; O3-C4-C10-C11 -70°	0.00
2	C1-C2-O3-C4 -8°; C2-O3-C4-C5 81°; O3-C4-C5-C6 10°; C5-C6-C7-C8 -179°; O3-C4-C10-C11 66°	1.21
3	C1-C2-O3-C4 -1°; C2-O3-C4-C5 157°; O3-C4-C5-C6 5°; C5-C6-C7-C8 -179°; O3-C4-C10-C11 174°	1.71
4	C1-C2-O3-C4 -7°; C2-O3-C4-C5 80°; O3-C4-C5-C6 11°; C5-C6-C7-C8 179°; O3-C4-C10-C11 -66°	2.79
5	C1-C2-O3-C4 176°; C2-O3-C4-C5 67°; O3-C4-C5-C6 -132°; C5-C6-C7-C8 178°; O3-C4-C10-C11 171°	2.81

### C=CO[C@@H](/C=C\C(=C)C)Cc1ccccc1

conformer	shape	energy above the lowest (kJ/mol)
1	C1-C2-O3-C4 -1°; C2-O3-C4-C5 159°; O3-C4-C5-C6 -139°; C5-C6-C7-C8 -175°; O3-C4-C10-C11 165°	0.00
2	C1-C2-O3-C4 -4°; C2-O3-C4-C5 77°; O3-C4-C5-C6 -151°; C5-C6-C7-C8 -177°; O3-C4-C10-C11 66°	1.66
3	C1-C2-O3-C4 175°; C2-O3-C4-C5 68°; O3-C4-C5-C6 -136°; C5-C6-C7-C8 -180°; O3-C4-C10-C11 166°	3.58
4	C1-C2-O3-C4 -3°; C2-O3-C4-C5 75°; O3-C4-C5-C6 -170°; C5-C6-C7-C8 54°; O3-C4-C10-C11 67°	6.16

### C=CO[C@@H](/C=C/C(=C)C)S(C)(=O)=O

conformer	shape	energy above the lowest (kJ/mol)
1	C1-C2-O3-C4 -176°; C2-O3-C4-C5 156°; O3-C4-C5-C6 1°; C5-C6-C7-C8 -179°; O3-C4-S10-C11 -57°	0.00
2	C1-C2-O3-C4 -10°; C2-O3-C4-C5 87°; O3-C4-C5-C6 3°; C5-C6-C7-C8 180°; O3-C4-S10-C11 -56°	1.33
3	C1-C2-O3-C4 -2°; C2-O3-C4-C5 79°; O3-C4-C5-C6 -143°; C5-C6-C7-C8 -180°; O3-C4-S10-C11 51°	4.82
4	C1-C2-O3-C4 -4°; C2-O3-C4-C5 79°; O3-C4-C5-C6 -159°; C5-C6-C7-C8 179°; O3-C4-S10-C11 -63°	7.51
5	C1-C2-O3-C4 6°; C2-O3-C4-C5 140°; O3-C4-C5-C6 -138°; C5-C6-C7-C8 -179°; O3-C4-S10-C11 47°	11.03